**Calculated effects of one substituent (isolated molecules, 298.15 K, ±0.5 kcal/mol)**

Bond dissociation enthalpy

| substituent | molecule | product | bond dissociation enthalpy (kcal/mol) |
| --- | --- | --- | --- |
| dihydroxyboryl | Cc1ccc(C(C=O)CB(O)O)cc1 | Cc1ccc([CH]CB(O)O)cc1 + [CH]=O | 70.0 |
| methoxycarbonyl | COC(=O)CC(C=O)c1ccc(C)cc1 | COC(=O)C[CH]c1ccc(C)cc1 + [CH]=O | 72.0 |
| H | Cc1ccc(C(C)C=O)cc1 | C[CH]c1ccc(C)cc1 + [CH]=O | 70.7 |
| cyclobutyl | Cc1ccc(C(C=O)CC2CCC2)cc1 | Cc1ccc([CH]CC2CCC2)cc1 + [CH]=O | 71.7 |
| dimethylphosphino | Cc1ccc(C(C=O)CP(C)C)cc1 | Cc1ccc([CH]CP(C)C)cc1 + [CH]=O | 70.1 |
| nitro | Cc1ccc(C(C=O)C[N+](=O)[O-])cc1 | Cc1ccc([CH]C[N+](=O)[O-])cc1 + [CH]=O | 71.3 |
| isopropenyl | C=C(C)CC(C=O)c1ccc(C)cc1 | C=C(C)C[CH]c1ccc(C)cc1 + [CH]=O | 70.9 |

| substituent | molecule | product | bond dissociation enthalpy (kcal/mol) |
| --- | --- | --- | --- |
| fluoromethyl | O=C(CCF)COC(F)(F)F | O=C([CH]CF)COC(F)(F)F + [H] | 92.7 |
| 2-thienyl | O=C(COC(F)(F)F)Cc1cccs1 | O=C([CH]c1cccs1)COC(F)(F)F + [H] | 79.4 |
| H | CC(=O)COC(F)(F)F | [CH2]C(=O)COC(F)(F)F + [H] | 95.7 |
| amino | NCC(=O)COC(F)(F)F | N[CH]C(=O)COC(F)(F)F + [H] | 74.1 |
| methylsulfonyl | CS(=O)(=O)CC(=O)COC(F)(F)F | CS(=O)(=O)[CH]C(=O)COC(F)(F)F + [H] | 100.3 |
| cyano | N#CCC(=O)COC(F)(F)F | N#C[CH]C(=O)COC(F)(F)F + [H] | 89.7 |

Oxidation of the sulfur atom with hydrogen peroxide with OO

| substituent | molecule | product | reaction enthalpy (kcal/mol) |
| --- | --- | --- | --- |
| H | CSCS(C)=O | CS(=O)CS(C)=O + O | -49.5 |
| dihydroxyboryl | CS(=O)CSCB(O)O | CS(=O)CS(=O)CB(O)O + O | -47.7 |
| trifluoromethyl | CS(=O)CSCC(F)(F)F | CS(=O)CS(=O)CC(F)(F)F + O | -44.9 |
| 4-fluorophenyl | CS(=O)CSCc1ccc(F)cc1 | CS(=O)CS(=O)Cc1ccc(F)cc1 + O | -49.4 |
| chloromethyl | CS(=O)CSCCCl | CS(=O)CS(=O)CCCl + O | -48.0 |
| phenoxy | CS(=O)CSCOc1ccccc1 | CS(=O)CS(=O)COc1ccccc1 + O | -46.8 |